# Conformers of N#C[C@H]1CCC[C@@H]1S, calculated (isolated molecules, atoms numbered as in the SMILES, hydrogens last, from a machine-learned potential, ±0.4 kJ/mol)

conformer	shape	energy above the lowest (kJ/mol)
1	C6-C7-S8-H17 -179°	0.0
2	C6-C7-S8-H17 -177°	3.1
3	C6-C7-S8-H17 -46°	4.4
4	C6-C7-S8-H17 67°	6.9